Bond dissociation enthalpies (calculated, gas phase, 298.15 K, machine-learned potential, ±2 kJ/mol)

N#CC12NCCC1Cc1nnccc12

| bond | radicals formed | bond dissociation enthalpy (kJ/mol) |
| --- | --- | --- |
| C-H | N#CC12NCCC1Cc1nnc[c]c12 + hydrogen atom ([H]) | 468 |
| C-H | N#CC12NCCC1Cc1nn[c]cc12 + hydrogen atom ([H]) | 455 |
| C-H | N#CC12NCC[C]1Cc1nnccc12 + hydrogen atom ([H]) | 416 |
| C-C | [C]#N + c1cc2c(nn1)CC1CCN[C]21 | 416 |
| C-H | N#CC12NC[CH]C1Cc1nnccc12 + hydrogen atom ([H]) | 410 |
| N-H | N#CC12[N]CCC1Cc1nnccc12 + hydrogen atom ([H]) | 397 |
| C-H | N#CC12N[CH]CC1Cc1nnccc12 + hydrogen atom ([H]) | 388 |
| C-H | N#CC12NCCC1[CH]c1nnccc12 + hydrogen atom ([H]) | 372 |

CN(C)c1ccc2ccc(S(C)(=O)=O)cc2n1

| bond | radicals formed | bond dissociation enthalpy (kJ/mol) |
| --- | --- | --- |
| C-H | CN(C)c1ccc2ccc(S(C)(=O)=O)[c]c2n1 + hydrogen atom ([H]) | 486 |
| C-H | CN(C)c1ccc2c[c]c(S(C)(=O)=O)cc2n1 + hydrogen atom ([H]) | 481 |
| C-H | CN(C)c1ccc2[c]cc(S(C)(=O)=O)cc2n1 + hydrogen atom ([H]) | 472 |
| C-H | CN(C)c1c[c]c2ccc(S(C)(=O)=O)cc2n1 + hydrogen atom ([H]) | 471 |
| C-H | CN(C)c1[c]cc2ccc(S(C)(=O)=O)cc2n1 + hydrogen atom ([H]) | 463 |
| C-H | [CH2]S(=O)(=O)c1ccc2ccc(N(C)C)nc2c1 + hydrogen atom ([H]) | 436 |
| C-N | C[N]C + CS(=O)(=O)c1ccc2cc[c]nc2c1 | 408 |
| C-H | [CH2]N(C)c1ccc2ccc(S(C)(=O)=O)cc2n1 + hydrogen atom ([H]) | 379 |
| C-S | CN(C)c1ccc2cc[c]cc2n1 + C[S](=O)=O | 348 |
| C-N | methyl radical ([CH3]) + C[N]c1ccc2ccc(S(C)(=O)=O)cc2n1 | 317 |
| C-S | CN(C)c1ccc2ccc([S](=O)=O)cc2n1 + methyl radical ([CH3]) | 299 |

CC(=O)Nc1cc(CN)nc(-c2ccccc2)c1

| bond | radicals formed | bond dissociation enthalpy (kJ/mol) |
| --- | --- | --- |
| C-C | CC(=O)Nc1c[c]nc(CN)c1 + phenyl radical ([c]1ccccc1) | 480 |
| C-H | CC(=O)Nc1[c]c(CN)nc(-c2ccccc2)c1 + hydrogen atom ([H]) | 475 |
| C-H | CC(=O)Nc1cc(CN)nc(-c2cc[c]cc2)c1 + hydrogen atom ([H]) | 472 |
| C-H | CC(=O)Nc1cc(CN)nc(-c2c[c]ccc2)c1 + hydrogen atom ([H]) | 471 |
| C-H | CC(=O)Nc1[c]c(-c2ccccc2)nc(CN)c1 + hydrogen atom ([H]) | 470 |
| C-H | CC(=O)Nc1cc(CN)nc(-c2[c]cccc2)c1 + hydrogen atom ([H]) | 466 |
| C-N | CC([NH])=O + NCc1c[c]cc(-c2ccccc2)n1 | 463 |
| N-H | CC(=O)[N]c1cc(CN)nc(-c2ccccc2)c1 + hydrogen atom ([H]) | 421 |
| N-H | CC(=O)Nc1cc(C[NH])nc(-c2ccccc2)c1 + hydrogen atom ([H]) | 419 |
| C-H | [CH2]C(=O)Nc1cc(CN)nc(-c2ccccc2)c1 + hydrogen atom ([H]) | 410 |
| C-C | CC(=O)Nc1c[c]nc(-c2ccccc2)c1 + [CH2]N | 387 |
| C-C | methyl radical ([CH3]) + NCc1cc(N[C]=O)cc(-c2ccccc2)n1 | 370 |
| C-N | acetyl radical (C[C]=O) + [NH]c1cc(CN)nc(-c2ccccc2)c1 | 364 |
| C-H | CC(=O)Nc1cc([CH]N)nc(-c2ccccc2)c1 + hydrogen atom ([H]) | 324 |
| C-N | [CH2]c1cc(NC(C)=O)cc(-c2ccccc2)n1 + amino radical ([NH2]) | 317 |

CCC(Br)C(=O)O

| bond | radicals formed | bond dissociation enthalpy (kJ/mol) |
| --- | --- | --- |
| O-H | CCC(Br)C([O])=O + hydrogen atom ([H]) | 459 |
| C-O | CCC(Br)[C]=O + hydroxyl radical ([OH]) | 450 |
| C-H | [CH2]CC(Br)C(=O)O + hydrogen atom ([H]) | 425 |
| C-H | C[CH]C(Br)C(=O)O + hydrogen atom ([H]) | 400 |
| C-H | CC[C](Br)C(=O)O + hydrogen atom ([H]) | 379 |
| C-C | CC[CH]Br + O=[C]O | 369 |
| C-C | methyl radical ([CH3]) + [CH2]C(Br)C(=O)O | 369 |
| C-C | ethyl radical ([CH2]C) + O=C(O)[CH]Br | 350 |
| C-Br | CC[CH]C(=O)O + bromine atom ([Br]) | 258 |

C=C(C)C=COP(=O)(O)O

| bond | radicals formed | bond dissociation enthalpy (kJ/mol) |
| --- | --- | --- |
| O-P | C=C(C)C=CO[P](=O)O + hydroxyl radical ([OH]) | 515 |
| C-C | C=[C]C + [CH]=COP(=O)(O)O | 488 |
| O-H | C=C(C)C=COP([O])(=O)O + hydrogen atom ([H]) | 485 |
| C-H | [CH]=C(C)C=COP(=O)(O)O + hydrogen atom ([H]) | 472 |
| C-H | C=C(C)C=[C]OP(=O)(O)O + hydrogen atom ([H]) | 468 |
| C-H | C=C(C)[C]=COP(=O)(O)O + hydrogen atom ([H]) | 446 |
| C-O | [CH]=CC(=C)C + [O]P(=O)(O)O | 437 |
| C-C | C=[C]C=COP(=O)(O)O + methyl radical ([CH3]) | 390 |
| C-H | [CH2]C(=C)C=COP(=O)(O)O + hydrogen atom ([H]) | 381 |
| O-P | C=C(C)C=C[O] + O=[P](O)O | 339 |

CC(=O)Nc1ccc(C#N)cc1

| bond | radicals formed | bond dissociation enthalpy (kJ/mol) |
| --- | --- | --- |
| C-C | CC(=O)Nc1cc[c]cc1 + [C]#N | 565 |
| C-H | CC(=O)Nc1c[c]c(C#N)cc1 + hydrogen atom ([H]) | 479 |
| C-H | CC(=O)Nc1[c]cc(C#N)cc1 + hydrogen atom ([H]) | 476 |
| C-N | CC([NH])=O + N#Cc1cc[c]cc1 | 463 |
| C-H | [CH2]C(=O)Nc1ccc(C#N)cc1 + hydrogen atom ([H]) | 410 |
| N-H | CC(=O)[N]c1ccc(C#N)cc1 + hydrogen atom ([H]) | 409 |
| C-C | methyl radical ([CH3]) + N#Cc1ccc(N[C]=O)cc1 | 371 |
| C-N | acetyl radical (C[C]=O) + N#Cc1ccc([NH])cc1 | 350 |

[C-]#[N+]Cc1cccs1

| bond | radicals formed | bond dissociation enthalpy (kJ/mol) |
| --- | --- | --- |
| C-H | [C-]#[N+]Cc1cc[c]s1 + hydrogen atom ([H]) | 493 |
| C-H | [C-]#[N+]Cc1c[c]cs1 + hydrogen atom ([H]) | 485 |
| C-H | [C-]#[N+]Cc1[c]ccs1 + hydrogen atom ([H]) | 485 |
| C-C | [C-]#[N+][CH2] + [c]1cccs1 | 418 |
| C-H | [C-]#[N+][CH]c1cccs1 + hydrogen atom ([H]) | 334 |

CN(C)CS(=O)(=O)NCC(F)(F)F

| bond | radicals formed | bond dissociation enthalpy (kJ/mol) |
| --- | --- | --- |
| C-F | CN(C)CS(=O)(=O)NC[C](F)F + fluorine atom ([F]) | 533 |
| N-H | CN(C)CS(=O)(=O)[N]CC(F)(F)F + hydrogen atom ([H]) | 428 |
| C-H | CN(C)CS(=O)(=O)N[CH]C(F)(F)F + hydrogen atom ([H]) | 404 |
| C-C | [CH2]NS(=O)(=O)CN(C)C + F[C](F)F | 393 |
| C-H | [CH2]N(C)CS(=O)(=O)NCC(F)(F)F + hydrogen atom ([H]) | 393 |
| C-H | CN(C)[CH]S(=O)(=O)NCC(F)(F)F + hydrogen atom ([H]) | 382 |
| C-N | CN(C)CS([NH])(=O)=O + [CH2]C(F)(F)F | 378 |
| C-N | C[N]C + [CH2]S(=O)(=O)NCC(F)(F)F | 342 |
| C-N | methyl radical ([CH3]) + C[N]CS(=O)(=O)NCC(F)(F)F | 335 |
| C-S | [CH2]N(C)C + O=[S](=O)NCC(F)(F)F | 280 |
| N-S | CN(C)C[S](=O)=O + [NH]CC(F)(F)F | 278 |